Computed proton affinities (gas phase, 298.15 K, from a machine-learned potential, ±1.9 kJ/mol)

OCC1=CC1c1ccccc1

ion formed	atom	proton affinity (kJ/mol)
[OH2+]CC1=CC1c1ccccc1	O	798

OCC1C=C1

ion formed	atom	proton affinity (kJ/mol)
[OH2+]CC1C=C1	O	799

OCCC1=CC1

ion formed	atom	proton affinity (kJ/mol)
[OH2+]CCC1=CC1	O	794

SC1C=C1

ion formed	atom	proton affinity (kJ/mol)
[SH2+]C1C=C1	S	809

C#CC1=CC(C(=O)O)C1

ion formed	atom	proton affinity (kJ/mol)
C#CC1=CC(C(O)=[OH+])C1	O	819

C#CC1=CC(CC#N)C1

ion formed	atom	proton affinity (kJ/mol)
C#CC1=CC(CC#[NH+])C1	N	803